**Computed conformers (gas phase, atoms numbered as in the SMILES, hydrogens last, ±0.004 eV)**

**F[C@H](Cl)CCC1CCC1**

conformer: shape | ΔE (eV)
1: F1-C2-C4-C5 -173°; C2-C4-C5-C6 179°; C4-C5-C6-C7 67° | 0.000
2: F1-C2-C4-C5 -175°; C2-C4-C5-C6 175°; C4-C5-C6-C7 -173° | 0.000
3: F1-C2-C4-C5 -63°; C2-C4-C5-C6 180°; C4-C5-C6-C7 -68° | 0.001
4: F1-C2-C4-C5 -179°; C2-C4-C5-C6 58°; C4-C5-C6-C7 166° | 0.010
5: F1-C2-C4-C5 -176°; C2-C4-C5-C6 63°; C4-C5-C6-C7 176° | 0.017

**Nc1ccc(/C=C(\O)Cc2ccco2)cc1**

1: H17-N1-C2-C3 27°; C4-C5-C6-C7 -44°; C6-C7-O8-H22 -6°; C6-C7-C9-C10 3°; C7-C9-C10-C11 -100° | 0.000
2: H17-N1-C2-C3 156°; C4-C5-C6-C7 0°; C6-C7-O8-H22 167°; C6-C7-C9-C10 -125°; C7-C9-C10-C11 108° | 0.004
3: H17-N1-C2-C3 -27°; C4-C5-C6-C7 -137°; C6-C7-O8-H22 8°; C6-C7-C9-C10 -114°; C7-C9-C10-C11 -108° | 0.020
4: H17-N1-C2-C3 27°; C4-C5-C6-C7 -136°; C6-C7-O8-H22 5°; C6-C7-C9-C10 110°; C7-C9-C10-C11 -13° | 0.032

**O=[N+]([O-])[C@H](F)CC1CCC1**

1: O1-N2-C4-F5 12°; N2-C4-C6-C7 59°; C4-C6-C7-C8 178° | 0.000
2: O1-N2-C4-F5 -162°; N2-C4-C6-C7 -175°; C4-C6-C7-C8 67° | 0.007
3: O1-N2-C4-F5 14°; N2-C4-C6-C7 58°; C4-C6-C7-C8 70° | 0.011
4: O1-N2-C4-F5 -134°; N2-C4-C6-C7 -58°; C4-C6-C7-C8 79° | 0.022
5: O1-N2-C4-F5 -168°; N2-C4-C6-C7 58°; C4-C6-C7-C8 79° | 0.072

**CC(=O)NCB(O)O**

1: C1-C2-N4-C5 174°; C2-N4-C5-B6 65°; N4-C5-B6-O7 -49°; C5-B6-O7-H15 -1°; C5-B6-O8-H16 177°; hydrogen bond O7-H···O3 1.78 Å | 0.000
2: C1-C2-N4-C5 180°; C2-N4-C5-B6 179°; N4-C5-B6-O7 179°; C5-B6-O7-H15 0°; C5-B6-O8-H16 -180° | 0.149
3: C1-C2-N4-C5 -174°; C2-N4-C5-B6 -68°; N4-C5-B6-O7 -133°; C5-B6-O7-H15 4°; C5-B6-O8-H16 2°; hydrogen bond O8-H···O3 1.81 Å | 0.165

**NN[C@H]1CCCC[C@@H]1C#Cc1cc(C(N)=O)c(S(N)(=O)=O)cn1**

1: H24-N1-N2-C3 30°; N1-N2-C3-C4 69°; C12-C13-C14-N15 58°; C13-C14-N15-H38 173°; C13-C17-S18-N19 -73°; N2 on C3 axial; C9 on C8 axial; hydrogen bond N19-H···O16 2.01 Å | 0.000
2: H24-N1-N2-C3 89°; N1-N2-C3-C4 71°; C12-C13-C14-N15 134°; C13-C14-N15-H38 -177°; C13-C17-S18-N19 -50°; N2 on C3 equatorial; C9 on C8 equatorial; hydrogen bond N15-H···O20 2.01 Å | 0.064
3: H24-N1-N2-C3 -151°; N1-N2-C3-C4 150°; C12-C13-C14-N15 53°; C13-C14-N15-H38 174°; C13-C17-S18-N19 -78°; N2 on C3 equatorial; C9 on C8 equatorial; hydrogen bond N19-H···O16 2.08 Å | 0.070
4: H24-N1-N2-C3 151°; N1-N2-C3-C4 62°; C12-C13-C14-N15 -57°; C13-C14-N15-H38 -173°; C13-C17-S18-N19 73°; N2 on C3 axial; C9 on C8 axial; hydrogen bond N19-H···O16 2.01 Å | 0.070
5: H24-N1-N2-C3 157°; N1-N2-C3-C4 168°; C12-C13-C14-N15 -132°; C13-C14-N15-H38 -15°; C13-C17-S18-N19 170°; N2 on C3 axial; C9 on C8 axial; hydrogen bond N15-H···O21 2.06 Å | 0.170

**COc1ccc(B(O)O)c2ccc(N(C=O)CC(F)F)nc12**

1: C1-O2-C3-C4 -1°; C5-C6-B7-O8 -25°; C6-B7-O8-H28 -7°; C6-B7-O9-H29 -179°; C12-C13-N14-C15 -22° | 0.000
2: C1-O2-C3-C4 1°; C5-C6-B7-O8 155°; C6-B7-O8-H28 -180°; C6-B7-O9-H29 -7°; C12-C13-N14-C15 -15° | 0.058
3: C1-O2-C3-C4 -1°; C5-C6-B7-O8 -178°; C6-B7-O8-H28 180°; C6-B7-O9-H29 -180°; C12-C13-N14-C15 -31° | 0.099
4: C1-O2-C3-C4 0°; C5-C6-B7-O8 -46°; C6-B7-O8-H28 -7°; C6-B7-O9-H29 -7°; C12-C13-N14-C15 -30° | 0.145
5: C1-O2-C3-C4 137°; C5-C6-B7-O8 179°; C6-B7-O8-H28 180°; C6-B7-O9-H29 180°; C12-C13-N14-C15 -153° | 0.212